Isomers (computed, gas phase, 298.15 K):

C3H4FN3O (±0.4 kcal/mol):

isomer        ΔH relative to the lowest isomer listed (kcal/mol)
CNc1nnc(F)o1  0.0
CNc1onnc1F    27.4

C7H14O2S (±0.5 kcal/mol):

isomer                ΔH relative to the lowest isomer listed (kcal/mol)
CC(C)(C)COC(=O)CS     0.0
CCC[C@@H](C)OC(=O)CS  0.6
CCCC(=O)C[C@@H](O)SC  10.8

C4H5F3O2 (±0.19 kcal/mol):

isomer              ΔH relative to the lowest isomer listed (kcal/mol)
C/C(=C/O)OC(F)(F)F  0.0
C/C(=C\O)OC(F)(F)F  2.4